Electron affinities of radicals, calculated (gas phase, 298.15 K, ±0.5 kcal/mol)

radical: anion; electron affinity (kcal/mol)
[CH2]S(=O)(=O)c1cnccc1CC: [CH2-]S(=O)(=O)c1cnccc1CC; 60.0